## Calculated reaction energies (gas phase, 298.15 K, ±3 kJ/mol)

reaction: type | ΔH (kJ/mol) | Gibbs energy of reaction (kJ/mol) | log10 K
C=Cc1ncccc1C(=O)O + O[N+](=O)[O-] -> C=Cc1ncc([N+](=O)[O-])cc1C(=O)O + O: nitration of the aromatic ring with nitric acid | -115.6 | -110.0 | 19.3
C=Cc1ncccc1C(=O)O + C=CC=C -> O=C(O)c1cccnc1C1CC=CCC1: Diels-Alder reaction with 1,3-butadiene | -161.8 | -98.8 | 17.3